Computed enthalpies of isomers of C18H29N3 (isolated molecules, 298.15 K, ±4 kJ/mol)

isomer	ΔH relative to the lowest isomer listed (kJ/mol)
CC(C)[C@H]1CCCCC[C@H](Cc2cnnc3c2CCN3)C1	64
c1c[nH]c(NC[C@]23CCCNCC[C@@H]2[C@H]2CCC[C@H]2C3)c1	51
CC(C)(C)[C@H]1NCC[C@@H]2[C@H]1CC[C@H]2NCc1ccccn1	0